## Isomers (computed, gas phase, 298.15 K)

### C4H2ClFN2OS (±1.9 kJ/mol)

| isomer | enthalpy above the lowest of these (kJ/mol) |
| --- | --- |
| O/N=C/c1nsc(F)c1Cl | 49.7 |
| O/N=C\c1sc(Cl)nc1F | 0.0 |

### C12H11NO2 (±1 kJ/mol)

| isomer | enthalpy above the lowest of these (kJ/mol) |
| --- | --- |
| N#CCCC(=O)/C=C(/O)c1ccccc1 | 53.3 |
| N#CCCC(=O)/C=C(\O)c1ccccc1 | 0.0 |

### C21H25N (±4 kJ/mol)

| isomer | enthalpy above the lowest of these (kJ/mol) |
| --- | --- |
| CNc1ccc(C(C)C)c(/C=C/C2Cc3ccccc3C2)c1 | 63.9 |
| C[C@@H](c1ccccc1)c1cccc2c1CC[C@H]1CCNC[C@H]21 | 0.0 |

### C2H6N2O (±1 kJ/mol)

| isomer | enthalpy above the lowest of these (kJ/mol) |
| --- | --- |
| NC/C=N/O | 246.7 |
| CO/C=N\N | 222.3 |
| N=C(N)CO | 81.6 |
| N=C(O)CN | 72.8 |
| CNC(N)=O | 0.0 |